## Calculated conformers (gas phase, atoms numbered as in the SMILES, hydrogens last, from a machine-learned potential, ±0.004 eV)

### CC(C)(C)BCCCl

conformer	shape	relative energy (eV)
1	C1-C2-B5-C6 23°; C2-B5-C6-C7 149°; B5-C6-C7-Cl8 -64°	0.000
2	C1-C2-B5-C6 147°; C2-B5-C6-C7 166°; B5-C6-C7-Cl8 176°	0.008
3	C1-C2-B5-C6 0°; C2-B5-C6-C7 179°; B5-C6-C7-Cl8 180°	0.014
4	C1-C2-B5-C6 -12°; C2-B5-C6-C7 132°; B5-C6-C7-Cl8 -54°	0.019

### NCN(O)[C@@]1(NO)c2nsnc2[C@@H]1Cl

conformer	shape	relative energy (eV)
1	H15-N1-C2-N3 -54°; N1-C2-N3-O4 -74°; C2-N3-O4-H19 136°; C2-N3-C5-N6 53°; N3-C5-N6-O7 162°	0.000
2	H15-N1-C2-N3 -66°; N1-C2-N3-O4 75°; C2-N3-O4-H19 -119°; C2-N3-C5-N6 -68°; N3-C5-N6-O7 65°	0.037
3	H15-N1-C2-N3 -61°; N1-C2-N3-O4 68°; C2-N3-O4-H19 69°; C2-N3-C5-N6 -50°; N3-C5-N6-O7 -65°; hydrogen bond O4-H···O7 2.00 Å	0.047
4	H15-N1-C2-N3 -58°; N1-C2-N3-O4 41°; C2-N3-O4-H19 126°; C2-N3-C5-N6 63°; N3-C5-N6-O7 -62°; hydrogen bond N1-H···O7 2.02 Å	0.081
5	H15-N1-C2-N3 58°; N1-C2-N3-O4 -46°; C2-N3-O4-H19 -140°; C2-N3-C5-N6 -158°; N3-C5-N6-O7 -42°	0.088

### C#CC/C=C/C=C\[SiH3]

conformer	shape	relative energy (eV)
1	C2-C3-C4-C5 0°; C4-C5-C6-C7 179°	0.000
2	C2-C3-C4-C5 -123°; C4-C5-C6-C7 -180°	0.025
3	C2-C3-C4-C5 121°; C4-C5-C6-C7 178°	0.032
4	C2-C3-C4-C5 2°; C4-C5-C6-C7 41°	0.112
5	C2-C3-C4-C5 125°; C4-C5-C6-C7 41°	0.141

### C#CC/C=C\C=C\[SiH3]

conformer	shape	relative energy (eV)
1	C2-C3-C4-C5 124°; C4-C5-C6-C7 179°	0.000
2	C2-C3-C4-C5 101°; C4-C5-C6-C7 -41°	0.094
3	C2-C3-C4-C5 141°; C4-C5-C6-C7 40°	0.113

### C=C[C@H](C[C@H](C=C)B(O)O)C1CC1

conformer	shape	relative energy (eV)
1	C1-C2-C3-C4 9°; C2-C3-C4-C5 71°; C3-C4-C5-C6 -157°; C4-C5-C6-C7 132°; C4-C5-B8-O9 161°	0.000
2	C1-C2-C3-C4 26°; C2-C3-C4-C5 62°; C3-C4-C5-C6 32°; C4-C5-C6-C7 126°; C4-C5-B8-O9 149°	0.099
3	C1-C2-C3-C4 -111°; C2-C3-C4-C5 70°; C3-C4-C5-C6 -177°; C4-C5-C6-C7 124°; C4-C5-B8-O9 -125°	0.213

### C=C(C)[C@@H]1CCC=C[C@@H]1S

conformer	shape	relative energy (eV)
1	C1-C2-C4-C5 12°; C8-C9-S10-H24 172°	0.000
2	C1-C2-C4-C5 2°; C8-C9-S10-H24 -52°	0.021
3	C1-C2-C4-C5 -150°; C8-C9-S10-H24 -45°	0.063
4	C1-C2-C4-C5 85°; C8-C9-S10-H24 -71°	0.105
5	C1-C2-C4-C5 -147°; C8-C9-S10-H24 33°	0.121